Proton affinities, calculated (isolated molecules, 298.15 K, ±0.5 kcal/mol):

COC(=O)C1CCC=C1C

| ion formed | atom | proton affinity (kcal/mol) |
| --- | --- | --- |
| COC(=[OH+])C1CCC=C1C | O | 206.1 |

COC1=CCCC1SC

| ion formed | atom | proton affinity (kcal/mol) |
| --- | --- | --- |
| COC1=CCCC1[SH+]C | S | 209.6 |
| C[OH+]C1=CCCC1SC | O | 196.3 |